A relaxed molecule, computed positions (Å). Atoms in the order of the SMILES, hydrogens last

## Fc1ccc([C@H](Br)CCc2ccc(Cl)cc2)cc1

Bonds of each atom but hydrogen, with their lengths:
F1: C2 1.35
C2: F1 1.35, C3 1.38, C18 1.38
C3: C2 1.38, C4 1.39, H19 1.08
C4: C3 1.39, C5 1.39, H20 1.08
C5: C4 1.39, C6 1.50, C17 1.40
C6: C5 1.50, Br7 1.98, C8 1.52, H21 1.09
Br7: C6 1.98
C8: C6 1.52, C9 1.53, H22 1.09, H23 1.09
C9: C8 1.53, C10 1.51, H24 1.09, H25 1.09
C10: C9 1.51, C11 1.40, C16 1.39
C11: C10 1.40, C12 1.39, H26 1.08
C12: C11 1.39, C13 1.39, H27 1.08
C13: C12 1.39, Cl14 1.74, C15 1.39
Cl14: C13 1.74
C15: C13 1.39, C16 1.38, H28 1.08
C16: C10 1.39, C15 1.38, H29 1.09
C17: C5 1.40, C18 1.39, H30 1.08
C18: C2 1.38, C17 1.39, H31 1.08

Aromatic bonds: C2:C3, C2:C18, C3:C4, C4:C5, C5:C17, C10:C11, C10:C16, C11:C12, C12:C13, C13:C15, C15:C16, C17:C18

Angles: F1–C2–C3 119°, F1–C2–C18 118°, C3–C2–C18 123°, C2–C3–C4 119°, C3–C4–C5 121°, C4–C5–C6 121°, C4–C5–C17 119°, C6–C5–C17 119°, C5–C6–Br7 110°, C5–C6–C8 114°, Br7–C6–C8 109°, C6–C8–C9 115°, C8–C9–C10 112°, C9–C10–C11 121°, C9–C10–C16 121°, C11–C10–C16 118°, C10–C11–C12 121°, C11–C12–C13 119°, C12–C13–Cl14 119°, C12–C13–C15 121°, Cl14–C13–C15 120°, C13–C15–C16 119°, C10–C16–C15 122°, C5–C17–C18 121°, C2–C18–C17 118°

atom  x (Å)  y (Å)  z (Å)
F1    -3.08  3.74   -3.43
C2    -2.18  2.98   -2.78
C3    -1.26  2.26   -3.51
C4    -0.33  1.48   -2.83
C5    -0.34  1.42   -1.44
C6    0.61   0.54   -0.69
Br7   2.46   1.20   -0.94
C8    0.54   -0.92  -1.09
C9    1.40   -1.86  -0.24
C10   1.03   -1.81  1.22
C11   1.79   -1.07  2.13
C12   1.42   -0.98  3.47
C13   0.28   -1.64  3.90
Cl14  -0.18  -1.54  5.57
C15   -0.49  -2.39  3.02
C16   -0.11  -2.46  1.69
C17   -1.29  2.16   -0.73
C18   -2.22  2.95   -1.40
H19   -1.26  2.33   -4.59
H20   0.41   0.93   -3.39
H21   0.45   0.65   0.38
H22   0.80   -1.03  -2.14
H23   -0.51  -1.21  -0.99
H24   1.27   -2.88  -0.61
H25   2.45   -1.60  -0.36
H26   2.67   -0.55  1.78
H27   2.01   -0.41  4.17
H28   -1.37  -2.90  3.38
H29   -0.71  -3.05  1.00
H30   -1.30  2.12   0.35
H31   -2.96  3.53   -0.86